Proton affinities (computed, gas phase, 298.15 K, machine-learned potential, ±0.6 kcal/mol)

CCc1nc(CO)cc(C(F)(F)F)n1

ion formed: atom, proton affinity (kcal/mol)
CCc1nc(C(F)(F)F)cc(CO)[nH+]1: N, 217.5
CCc1nc(CO)cc(C(F)(F)F)[nH+]1: N, 213.4

CCc1nc(N)cc(Cl)n1

CCc1nc(N)cc(Cl)[nH+]1: N, 225.9
CCc1nc(Cl)cc(N)[nH+]1: N, 219.5
CCc1nc([NH3+])cc(Cl)n1: N, 197.3

CCc1nc(N)cc(NC(C)=O)n1

CCc1nc(N)cc(NC(C)=O)[nH+]1: N, 235.5
CCc1nc(NC(C)=O)cc(N)[nH+]1: N, 229.6
CCc1nc([NH3+])cc(NC(C)=O)n1: N, 206.8

CCc1nc(S)cc(C2CC2)n1

CCc1nc(S)cc(C2CC2)[nH+]1: N, 228.4
CCc1nc(C2CC2)cc(S)[nH+]1: N, 225.9
CCc1nc([SH2+])cc(C2CC2)n1: S, 187.5

CCc1nc(SC)cc([N+](=O)[O-])n1

CCc1nc(SC)cc([N+](=O)[O-])[nH+]1: N, 216.3
CCc1nc([N+](=O)[O-])cc(SC)[nH+]1: N, 210.6
CCc1nc([SH+]C)cc([N+](=O)[O-])n1: S, 183.7

CN(C)c1cc(C=O)nc(C(=O)O)n1

CN(C)c1cc(C=O)[nH+]c(C(=O)O)n1: N, 227.1
CN(C)c1cc(C=O)nc(C(=O)O)[nH+]1: N, 218.5
CN(C)c1cc(C=O)nc(C(O)=[OH+])n1: O, 208.0
C[NH+](C)c1cc(C=O)nc(C(=O)O)n1: N, 203.4
CN(C)c1cc(C=[OH+])nc(C(=O)O)n1: O, 199.8